# Enthalpies of isomers, calculated (gas phase, 298.15 K)

## C4H3BrN4O3 (±0.5 kcal/mol)

isomer: enthalpy above the lowest of these (kcal/mol)
- COc1nc(Br)nc([N+](=O)[O-])n1: 0.0
- Nc1nnc(O)c(Br)c1[N+](=O)[O-]: 10.2

## C5H8N2 (±0.17 kcal/mol)

- C#CC/C=N\CN: 4.1
- C#CC/C=N/CN: 0.0

## C16H13N5O2S (±0.3 kcal/mol)

- CC(=O)c1c(O)cnnc1/C=C/c1ccc(Nc2ncsn2)cc1: 0.0
- CC(=O)c1c(O)cnnc1/C=C\c1ccc(Nc2ncsn2)cc1: 1.8

## C8H12ClN5O3S (±0.3 kcal/mol)

- CS(=O)(=O)[C@H]1CC[C@H](NC(=O)n2cnnn2)[C@@H]1Cl: 1.0
- CS(=O)(=O)[C@H]1CC[C@@H](NC(=O)n2cnnn2)[C@H]1Cl: 2.2
- CS(=O)(=O)[C@H]1CC[C@@H](NC(=O)n2cnnn2)[C@@H]1Cl: 0.0
- CS(=O)(=O)[C@H]1CC[C@H](NC(=O)n2cnnn2)[C@H]1Cl: 2.3

## C12H20BrF3N3OPSi (±0.3 kcal/mol)

- C[Si](C)(C[C@H](Br)CO)C[P@@](CC(F)(F)F)c1cnnc(N)c1: 0.0
- C[Si](C)(C[C@H](Br)CO)C[P@](CC(F)(F)F)c1cnnc(N)c1: 1.2

## C5H11NO2 (±0.4 kcal/mol)

- CCNC(=O)COC: 9.8
- N[C@H]1CO[C@@H](CO)C1: 18.4
- CCCNCC(=O)O: 0.0
- O[C@H]1CCC[C@@H](O)N1: 4.4
- CO[C@H]1N[C@H]1CCO: 46.4
- C=CC[C@](N)(O)OC: 22.7
- NC[C@H](O)/C=C\CO: 28.5
- CC[C@H](COC)N=O: 71.6

## C9H17FO2S (±0.2 kcal/mol)

- COCS[C@H]1CC[C@@H](F)CCOC1: 0.3
- COCS[C@H]1CC[C@H](F)CCOC1: 0.0

## C8H17NO (±0.2 kcal/mol)

- CC(C)(C)[C@H]1CO[C@@H](N)C1: 0.1
- CC(C)(C)[C@H]1CO[C@H](N)C1: 0.0